## Car of single atoms of Cl, Na and O, Na8Cl8O9, computed

Start (Å):
O (-7.06, -0.04, 0.03); Cl (-2.93, 0.01, 0.01); O (-0.93, -0.06, 0.01); Na (1.20, -0.07, -0.01); Cl (3.37, 0.11, -0.06); O (5.39, -0.13, -0.01); Na (7.01, 0.42, -0.06); Cl (6.95, 2.53, -0.06); O (5.28, 2.83, -0.02); Na (3.44, 2.90, -0.02); Cl (2.47, 4.86, -0.01); O (0.75, 5.54, -0.04); Na (-1.20, 5.73, -0.01); Cl (-2.96, 5.15, -0.06); O (-3.94, 3.36, 0.05); Na (-5.77, 2.77, 0.00); Cl (-7.13, 2.06, -0.09); O (-2.37, -2.12, 0.07); Na (-6.18, -2.05, -0.03); Cl (-5.18, -3.94, 0.08); O (-3.16, -3.79, -0.02); Na (6.14, -2.03, -0.07); Cl (2.25, -2.07, -0.03); O (3.31, -3.83, 0.05); Na (5.19, -3.80, 0.08)

Relaxed: Na8Cl8O7 and O2 (oxygen)
Energy released: 3522 kJ/mol, ±2%

Heated to 2200 K, 1.5 ps at each temperature: Na8Cl8O6, O2 and O


## Fish of single atoms of H, H14

Start (Å):
H (2.48, 0.48, -0.02); H (1.30, 1.19, 0.01); H (0.16, 1.60, 0.00); H (-0.72, 1.08, -0.02); H (-1.74, 0.17, -0.03); H (-2.59, -0.51, -0.02); H (-3.52, -1.28, 0.11); H (-3.49, -0.05, 0.04); H (-3.48, 1.14, -0.08); H (-2.48, 0.56, -0.01); H (-0.75, -1.01, -0.06); H (0.20, -1.61, -0.00); H (1.30, -1.06, 0.09); H (2.26, -0.48, -0.04)

Relaxed: 7 H2 (hydrogen)
Energy released: 12.5 eV, ±2%

Relaxed positions (Å):
H (3.20, 1.84, 0.08); H (3.89, 1.97, -0.14); H (0.52, 3.07, -0.09); H (-0.09, 2.63, -0.04); H (-1.93, 0.45, -0.08); H (-3.56, -1.97, 0.02); H (-3.97, -2.59, -0.00); H (-5.62, 0.06, 0.06); H (-5.81, 0.77, 0.16); H (-2.57, 0.81, -0.06); H (-0.74, -2.23, -0.09); H (-0.07, -1.93, -0.20); H (2.77, -1.66, 0.34); H (2.92, -1.00, 0.02)


## Fish of single atoms of Si, Si15

Start (Å):
Si (6.54, 0.04, 0.03); Si (4.46, 0.97, 0.00); Si (2.45, 2.09, 0.01); Si (0.45, 3.02, 0.00); Si (-1.45, 1.95, 0.14); Si (-2.97, 0.41, 0.03); Si (-4.92, -1.03, -0.04); Si (-6.51, -2.29, 0.02); Si (-6.55, -0.04, -0.03); Si (-6.47, 2.26, -0.05); Si (-4.99, 0.99, 0.02); Si (-1.46, -2.03, -0.05); Si (0.31, -3.00, -0.03); Si (2.42, -2.03, 0.03); Si (4.48, -0.99, -0.04)

Relaxed: Si15
Energy released: 411 kcal/mol, ±2%


## Ladder of single atoms of O, O17

Start (Å):
O (0.02, -0.10, 0.02); O (-0.05, 1.10, 0.01); O (-0.01, 2.37, 0.07); O (0.01, 3.63, 0.13); O (-0.07, 4.68, 0.03); O (-0.05, 5.89, 0.04); O (0.07, 7.09, 0.02); O (2.53, -0.02, -0.09); O (2.45, 1.20, -0.01); O (2.43, 2.33, 0.03); O (2.53, 3.52, 0.05); O (2.39, 4.66, -0.01); O (2.46, 5.84, -0.06); O (2.52, 7.08, 0.05); O (1.26, 1.26, -0.01); O (1.25, 3.60, -0.06); O (1.22, 6.00, -0.08)

Relaxed: O4, 3 O3 and 2 O2
Energy released: 89.8 eV, ±2%

Heated to 2200 K, 1.5 ps at each temperature: O3, 5 O2 (oxygen) and 4 O